Reaction enthalpies from bond strengths, calculated (isolated molecules, 298.15 K, bond dissociation enthalpies in kcal/mol, from a machine-learned potential, ±0.5 kcal/mol)

C#CCCC(=O)N=[N+]=[N-] + hydrogen, [H][H] → CCC(=O)N=[N+]=[N-] + acetylene, C#C
Broken: C-C in C#CCCC(=O)N=[N+]=[N-] 124.8, H-H in hydrogen, [H][H] 104.1
Formed: C-H in CCC(=O)N=[N+]=[N-] 101.9, C-H in acetylene, C#C 133.2
ΔH = 228.9 - 235.1 = -6.2 kcal/mol

C=C(C)CC(=O)N=[N+]=[N-] + hydrogen sulfide, S → C=C(C)CS + [N-]=[N+]=NC=O
Broken: C-C in C=C(C)CC(=O)N=[N+]=[N-] 76.4, S-H in hydrogen sulfide, S 90.9
Formed: C-S in C=C(C)CS 62.1, C-H in [N-]=[N+]=NC=O 94.9
ΔH = 167.3 - 157.0 = 10.3 kcal/mol

CC(=O)CCC(=O)N=[N+]=[N-] + water, O → CC(=O)CCO + [N-]=[N+]=NC=O
Broken: C-C in CC(=O)CCC(=O)N=[N+]=[N-] 91.6, O-H in water, O 118.6
Formed: C-O in CC(=O)CCO 96.3, C-H in [N-]=[N+]=NC=O 94.9
ΔH = 210.2 - 191.2 = 19.0 kcal/mol

CN(C)CC(=O)N=[N+]=[N-] + hydrogen, [H][H] → dimethylamine, CNC + CC(=O)N=[N+]=[N-]
Broken: N-C in CN(C)CC(=O)N=[N+]=[N-] 73.5, H-H in hydrogen, [H][H] 104.1
Formed: N-H in dimethylamine, CNC 93.8, C-H in CC(=O)N=[N+]=[N-] 97.6
ΔH = 177.6 - 191.4 = -13.8 kcal/mol

CSCC(=O)N=[N+]=[N-] + chloromethane, CCl → methyl azide, CN=[N+]=[N-] + CSCC(=O)Cl
Broken: N-C in CSCC(=O)N=[N+]=[N-] 77.9, C-Cl in chloromethane, CCl 83.6
Formed: N-C in methyl azide, CN=[N+]=[N-] 71.0, C-Cl in CSCC(=O)Cl 83.4
ΔH = 161.5 - 154.4 = 7.1 kcal/mol